# Enthalpies of isomers, calculated (isolated molecules, 298.15 K)

## C5H8O2 (±0.17 kcal/mol)

isomer	ΔH relative to the lowest isomer listed (kcal/mol)
C/C=C/OC(C)=O	0.3
C/C=C\OC(C)=O	0.0

## C13H14S (±0.2 kcal/mol)

isomer	ΔH relative to the lowest isomer listed (kcal/mol)
C#C[C@H](C=C)C[C@H](C=C)c1cccs1	0.6
C#C[C@H](C=C)C[C@@H](C=C)c1cccs1	0.0

## C20H26N2O (±1 kcal/mol)

isomer	ΔH relative to the lowest isomer listed (kcal/mol)
C#C[C@H]1C[C@H](NC(=O)c2ccccc2)C[C@H]2C[C@@H](CC)NC[C@@H]21	34.2
c1ccc2c(CN[C@H]3C[C@H]4CCCCCC[C@@H]4O3)nccc2c1	18.8
N#C[C@]1(NC(=O)c2ccccc2)CCC[C@H]2CCCC[C@@H]2CC1	7.7
CC(=O)[C@H]1CN[C@H]2C[C@@H](Cc3cc4ccccc4[nH]3)CC[C@@H]2C1	0.0

## C9H12O (±0.5 kcal/mol)

isomer	ΔH relative to the lowest isomer listed (kcal/mol)
C=CCC(=C)/C=C/[C@H]1CO1	59.1
CC#C[C@H](C=O)CC1CC1	56.8
C#CC[C@H](CC=O)C(=C)C	50.8
C=C(C)/C=C(/C=O)C1CC1	40.0
C=CC[C@@H]1C=C[C@@H](O)C=C1	30.3
CC(=O)CC1C=CCC=C1	12.2
CC(=O)C1=C[C@H]2CC[C@@H]1C2	7.1
CCCOc1ccccc1	0.0

## C10H12O2 (±0.2 kcal/mol)

isomer	ΔH relative to the lowest isomer listed (kcal/mol)
O/C=C(/O)CCc1ccccc1	3.3
O/C=C(\O)CCc1ccccc1	0.0

## C8H12 (±0.4 kcal/mol)

isomer	ΔH relative to the lowest isomer listed (kcal/mol)
CC[C@H]1C=C1C1CC1	42.7
C=CC1=C[C@H]1C(C)C	33.2
C=CCC=C=CCC	20.1
C#CC/C=C/C(C)C	19.4
C=C[C@H]1[C@@H]2CCC[C@H]12	0.0

## C7H11NO3 (±0.2 kcal/mol)

isomer	ΔH relative to the lowest isomer listed (kcal/mol)
CC(=O)/C=C\OCNC(C)=O	1.9
CC(=O)/C=C/OCNC(C)=O	0.0

## C14H15NO3 (±0.3 kcal/mol)

isomer	ΔH relative to the lowest isomer listed (kcal/mol)
O=[N+]([O-])c1ccc([C@H]2C=CCC[C@H]2[C@H]2CO2)cc1	1.5
O=[N+]([O-])c1ccc([C@H]2C=CCC[C@@H]2[C@H]2CO2)cc1	1.1
O=[N+]([O-])c1ccc([C@H]2C=CCC[C@H]2[C@@H]2CO2)cc1	0.5
O=[N+]([O-])c1ccc([C@H]2C=CCC[C@@H]2[C@@H]2CO2)cc1	0.0